Enthalpies of isomers (calculated, isolated molecules, 298.15 K):

C9H8ClNOS (±0.6 kcal/mol):

{"isomer": "O=C(Cc1ccc(Cl)cc1)/N=C\\S", "delta_h_relative_to_the_lowest_isomer_listed_kcal_per_mol": 0.6}
{"isomer": "O=C1N[C@H](S)[C@@H]1c1ccc(Cl)cc1", "delta_h_relative_to_the_lowest_isomer_listed_kcal_per_mol": 0.0}

C7H8O (±0.18 kcal/mol):

{"isomer": "O=C=C/C=C\\C1CC1", "delta_h_relative_to_the_lowest_isomer_listed_kcal_per_mol": 0.2}
{"isomer": "O=C=C/C=C/C1CC1", "delta_h_relative_to_the_lowest_isomer_listed_kcal_per_mol": 0.0}

C9H11NO (±0.2 kcal/mol):

{"isomer": "O[C@H]1CC[C@H]1c1ccncc1", "delta_h_relative_to_the_lowest_isomer_listed_kcal_per_mol": 0.9}
{"isomer": "O[C@H]1CC[C@@H]1c1ccncc1", "delta_h_relative_to_the_lowest_isomer_listed_kcal_per_mol": 0.0}